# Isomers, computed (gas phase, 298.15 K)

## C5H8O4 (±1.7 kJ/mol)

| isomer | relative enthalpy (kJ/mol) |
| --- | --- |
| CC(=O)OC1COOC1 | 0.0 |
| COC(=O)C1COOC1 | 19.2 |

## C8H8N6O5 (±1.2 kJ/mol)

| isomer | relative enthalpy (kJ/mol) |
| --- | --- |
| CN(O/C=N/O)c1ccc(C(=O)Nc2nnno2)o1 | 0.0 |
| CN(O/C=N\O)c1ccc(C(=O)Nc2nnno2)o1 | 6.4 |

## C9H15NO2 (±0.9 kJ/mol)

| isomer | relative enthalpy (kJ/mol) |
| --- | --- |
| CC(=O)[C@H]1CCC[C@H](C(N)=O)C1 | 0.0 |
| CC(=O)[C@H]1CCC[C@@H](C(N)=O)C1 | 4.5 |

## C13H15N5 (±1.2 kJ/mol)

| isomer | relative enthalpy (kJ/mol) |
| --- | --- |
| Cc1ncc(/C=C/c2nnn[nH]2)c2c1CCCC2 | 0.0 |
| Cc1ncc(/C=C\c2nnn[nH]2)c2c1CCCC2 | 1.7 |

## C17H21BFNO3S (±1.4 kJ/mol)

| isomer | relative enthalpy (kJ/mol) |
| --- | --- |
| C#CC(=O)N1[C@H](B(O)O)S[C@H](CC)[C@@]1(F)CCCc1ccccc1 | 0.0 |
| C#CC(=O)N1[C@H](B(O)O)S[C@@H](CC)[C@@]1(F)CCCc1ccccc1 | 13.1 |
| C#CC(=O)N1[C@H](B(O)O)S[C@H](CC)[C@]1(F)CCCc1ccccc1 | 14.7 |
| C#CC(=O)N1[C@H](B(O)O)S[C@@H](CC)[C@]1(F)CCCc1ccccc1 | 20.5 |

## C14H18BBrClNO3S2 (±1.4 kJ/mol)

| isomer | relative enthalpy (kJ/mol) |
| --- | --- |
| CC(=O)N[C@]1(Cl)SCCCC[C@@H]1/C=C\c1csc(Br)c1B(O)O | 0.0 |
| CC(=O)N[C@]1(Cl)SCCCC[C@@H]1/C=C/c1csc(Br)c1B(O)O | 3.9 |
| CC(=O)N[C@]1(Cl)SCCCC[C@H]1/C=C/c1csc(Br)c1B(O)O | 6.4 |
| CC(=O)N[C@]1(Cl)SCCCC[C@H]1/C=C\c1csc(Br)c1B(O)O | 7.1 |

## C15H12O2 (±1.1 kJ/mol)

| isomer | relative enthalpy (kJ/mol) |
| --- | --- |
| C=C/C=C(/C(=O)c1ccco1)c1ccccc1 | 0.0 |
| C=C/C=C(\C(=O)c1ccco1)c1ccccc1 | 2.3 |

## C9H8F3NOS (±3 kJ/mol)

| isomer | relative enthalpy (kJ/mol) |
| --- | --- |
| O=C(CC(F)(F)F)Nc1cccc(S)c1 | 0.0 |
| O=C(NCC(F)(F)F)c1cccc(S)c1 | 0.6 |
| Nc1ccc(CC(=S)OC(F)(F)F)cc1 | 78.2 |
| O=N[C@H](S)Cc1ccc(C(F)(F)F)cc1 | 263.3 |